# Calculated bond lengths and angles (isolated molecules, atoms numbered as in the SMILES, hydrogens last)

## CNc1c(Br)cc(B(O)O/C=C\NN)nc1OC

bond     length (Å)
C1-N2    1.460
N2-C3    1.379
C3:C4    1.387
C4-Br5   1.887
C4:C6    1.399
C6:C7    1.378
C7-B8    1.561
B8-O9    1.357
B8-O10   1.363
O10-C11  1.378
C11=C12  1.334
C12-N13  1.397
N13-N14  1.424
C7:N15   1.365
N15:C16  1.304
C16-O17  1.352
O17-C18  1.425
C16:C3   1.429

angle      value (degrees)
C1-N2-C3   122.3
N2-C3-C4   127.5
N2-C3-C16  118.0
C4-C3-C16  114.5
C3-C4-Br5  122.0
C3-C4-C6   120.7
Br5-C4-C6  117.3
C4-C6-C7   119.7
C6-C7-B8   124.3
C6-C7-N15  120.9
B8-C7-N15  114.8
C7-B8-O9   119.6
C7-B8-O10  119.3
O9-B8-O10  121.1

## N[C@@H]1ON[C@@H](B(O)O)[C@@H]1C(=O)N(B(O)O)c1csnc1/C=N/O

bond     length (Å)
N1-C2    1.435
C2-O3    1.438
O3-N4    1.430
N4-C5    1.470
C5-B6    1.587
B6-O7    1.360
B6-O8    1.353
C5-C9    1.539
C9-C10   1.515
C10=O11  1.226
C10-N12  1.378
N12-B13  1.487
B13-O14  1.341
B13-O15  1.357
N12-C16  1.423
C16:C17  1.372
C17:S18  1.691
S18:N19  1.637
N19:C20  1.324
C20-C21  1.462
C21=N22  1.277
N22-O23  1.388
C9-C2    1.553
C20:C16  1.429

angle      value (degrees)
N1-C2-O3   114.6
N1-C2-C9   112.5
O3-C2-C9   104.6
C2-O3-N4   107.3
O3-N4-C5   102.0
N4-C5-B6   108.7
N4-C5-C9   105.3
B6-C5-C9   113.7
C5-B6-O7   118.2
C5-B6-O8   120.6
O7-B6-O8   121.2
C5-C9-C10  111.7
C5-C9-C2   102.3
C10-C9-C2  111.1